**Isomers (calculated, isolated molecules, 298.15 K)**

C3H8N2O (±0.7 kJ/mol):

| isomer | ΔH relative to the lowest isomer listed (kJ/mol) |
| --- | --- |
| N[N@@]1C[C@@H]1CO | 0.0 |
| N[N@@]1C[C@H]1CO | 3.8 |

C7H13NO (±0.8 kJ/mol):

| isomer | ΔH relative to the lowest isomer listed (kJ/mol) |
| --- | --- |
| C1CN[C@@H]2OCC[C@@H]2C1 | 0.0 |
| C1CN[C@@H]2OCC[C@H]2C1 | 21.5 |

C9H15BrFNS (±1 kJ/mol):

| isomer | ΔH relative to the lowest isomer listed (kJ/mol) |
| --- | --- |
| C=C(F)C[C@@H](Br)[C@H]1CCSCCN1 | 0.0 |
| C=C(F)C[C@@H](Br)[C@@H]1CCSCCN1 | 4.1 |

C12H12F2O (±1 kJ/mol):

| isomer | ΔH relative to the lowest isomer listed (kJ/mol) |
| --- | --- |
| O=C(/C=C/C(F)F)CCc1ccccc1 | 0.0 |
| O=C(/C=C\C(F)F)CCc1ccccc1 | 7.8 |

C19H21NO2 (±1.3 kJ/mol):

| isomer | ΔH relative to the lowest isomer listed (kJ/mol) |
| --- | --- |
| O=C(Oc1ccccc1)[C@@H]1CCC[C@@H](Nc2ccccc2)C1 | 0.0 |
| O=C(Oc1ccccc1)[C@@H]1CCC[C@H](Nc2ccccc2)C1 | 4.0 |

C7H14O2S (±1.9 kJ/mol):

| isomer | ΔH relative to the lowest isomer listed (kJ/mol) |
| --- | --- |
| CSCC(C)(C)OC(C)=O | 0.0 |
| CSC[C@@H](C)COC(C)=O | 14.3 |
| CSCCCCOC(C)=O | 21.0 |
| C=CC[C@@H](C)CS(C)(=O)=O | 119.0 |
| C[S@@](=O)[C@@H]1O[C@H]1C(C)(C)C | 212.3 |
| CC(C)/C=C/OC[S@@](C)=O | 217.2 |

C7H16N6O3 (±3 kJ/mol):

| isomer | ΔH relative to the lowest isomer listed (kJ/mol) |
| --- | --- |
| NN[C@@H]1CCCN(C(N)=O)[C@@H]([N+](=O)[O-])NC1 | 0.0 |
| CC(C)(C)N[C@@](N)(NO)ONc1ncon1 | 87.6 |

C8H11FO2 (±0.9 kJ/mol):

| isomer | ΔH relative to the lowest isomer listed (kJ/mol) |
| --- | --- |
| COC(=O)/C=C(\CF)C1CC1 | 0.0 |
| COC(=O)/C=C(/CF)C1CC1 | 2.1 |